## Reaction enthalpies from bond strengths (computed, isolated molecules, 298.15 K, bond dissociation enthalpies in kcal/mol, machine-learned potential, ±0.6 kcal/mol)

O=S(=O)(Nc1ncsn1)c1c[nH]nn1 + CCl → C + O=S(=O)(Nc1ncsn1)c1nn[nH]c1Cl: ΔH 1.6 kcal/mol
  broken: H-C in O=S(=O)(Nc1ncsn1)c1c[nH]nn1 124.0, C-Cl in CCl 83.6
  formed: H-C in C 104.7, C-Cl in O=S(=O)(Nc1ncsn1)c1nn[nH]c1Cl 101.3